Calculated proton affinities (isolated molecules, 298.15 K, machine-learned potential, ±0.6 kcal/mol):

O=S(=O)(CS)NCc1ccccc1:

| ion formed | atom | proton affinity (kcal/mol) |
| --- | --- | --- |
| O=S(=[OH+])(CS)NCc1ccccc1 | O | 195.4 |
| O=S(=O)(C[SH2+])NCc1ccccc1 | S | 191.1 |

O=S(=O)(Cc1ccccc1)NCC(F)(F)F:

| ion formed | atom | proton affinity (kcal/mol) |
| --- | --- | --- |
| O=S(=[OH+])(Cc1ccccc1)NCC(F)(F)F | O | 192.3 |